Enthalpies of isomers, calculated (isolated molecules, 298.15 K, ±0.01 eV)

**C14H23NOS**

{"isomer": "CCN[C@@H](OC#C[C@@H]1CS1)[C@H]1CCC[C@@H](C)C1", "relative_enthalpy_ev": 0.000}
{"isomer": "CCN[C@@H](OC#C[C@@H]1CS1)[C@H]1CCC[C@H](C)C1", "relative_enthalpy_ev": 0.067}
{"isomer": "CCN[C@@H](OC#C[C@@H]1CS1)[C@@H]1CCC[C@H](C)C1", "relative_enthalpy_ev": 0.099}
{"isomer": "CCN[C@@H](OC#C[C@H]1CS1)[C@@H]1CCC[C@@H](C)C1", "relative_enthalpy_ev": 0.123}

**C6H9BrO3**

{"isomer": "O=C(Br)/C=C/[C@@H](O)CCO", "relative_enthalpy_ev": 0.000}
{"isomer": "O=C(Br)/C=C\\[C@@H](O)CCO", "relative_enthalpy_ev": 0.070}